Enthalpies of homolysis, computed (isolated molecules, 298.15 K, ±0.019 eV)

COCC=C=CF:

bond	radicals formed	enthalpy of homolysis (eV)
C-H	COCC=C=[C]F + hydrogen atom, [H]	4.495
C-F	[CH]=C=CCOC + fluorine atom, [F]	4.239
C-H	[CH2]OCC=C=CF + hydrogen atom, [H]	4.204
C-H	COC[C]=C=CF + hydrogen atom, [H]	3.821
C-O	methyl radical, [CH3] + [O]CC=C=CF	3.646
C-H	CO[CH]C=C=CF + hydrogen atom, [H]	3.539
C-C	[CH2]OC + [CH]=C=CF	3.247
C-O	methoxy radical, C[O] + [CH2]C=C=CF	3.087

CC1CC=CCC1:

bond	radicals formed	enthalpy of homolysis (eV)
C-H	CC1CC=[C]CC1 + hydrogen atom, [H]	4.748
C-H	CC1C[C]=CCC1 + hydrogen atom, [H]	4.739
C-H	[CH2]C1CC=CCC1 + hydrogen atom, [H]	4.412
C-H	CC1[CH]CC=CC1 + hydrogen atom, [H]	4.296
C-H	C[C]1CC=CCC1 + hydrogen atom, [H]	4.210
C-C	methyl radical, [CH3] + [CH]1CC=CCC1	3.865
C-H	CC1[CH]C=CCC1 + hydrogen atom, [H]	3.659
C-H	CC1C[CH]C=CC1 + hydrogen atom, [H]	3.638

COCCC=N:

bond	radicals formed	enthalpy of homolysis (eV)
C-H	[CH2]OCCC=N + hydrogen atom, [H]	4.159
C-H	COCC[C]=N + hydrogen atom, [H]	4.139
C-H	CO[CH]CC=N + hydrogen atom, [H]	4.117
C-H	COC[CH]C=N + hydrogen atom, [H]	3.896
C-C	[CH2]COC + [CH]=N	3.889
N-H	COCCC=[N] + hydrogen atom, [H]	3.878
C-O	methoxy radical, C[O] + [CH2]CC=N	3.738
C-O	methyl radical, [CH3] + N=CCC[O]	3.682
C-C	[CH2]OC + [CH2]C=N	3.305